Enthalpies of homolysis of FC(F)(F)CN=C=S (computed, isolated molecules, 298.15 K, ±0.5 kcal/mol)

bond	radicals formed	enthalpy of homolysis (kcal/mol)
C-N	[CH2]C(F)(F)F + [N]=C=S	71.7
C-C	F[C](F)F + [CH2]N=C=S	86.8
C-H	FC(F)(F)[CH]N=C=S + hydrogen atom, [H]	91.5
C-F	fluorine atom, [F] + F[C](F)CN=C=S	127.2